Isomers, computed (gas phase, 298.15 K):

C9H15N7 (±0.7 kcal/mol)

isomer: relative enthalpy (kcal/mol)
- CCc1n[nH]c(NCc2nc[nH]n2)c1CN: 0.0
- CC(C)(C)c1nc[nH]c1NCc1nn[nH]n1: 11.5

C14H18O2 (±0.3 kcal/mol)

- CC(=O)O[C@H]1CCCC[C@@H]1c1ccccc1: 0.0
- CC(=O)O[C@H]1CCCC[C@H]1c1ccccc1: 1.0